Computed isomers (gas phase, 298.15 K)

C12H13NO2 (±3 kJ/mol)

isomer	ΔH relative to the lowest isomer listed (kJ/mol)
CC(=O)CCOCc1ccc(C#N)cc1	0
Nc1ccc(COCc2ccco2)cc1	41
C#CCNC(=O)OCCc1ccccc1	63
C#CCOC(=O)NCCc1ccccc1	64
C=CCOCOCc1ccc(C#N)cc1	97
C#C[C@@H](N)C(=O)OCCc1ccccc1	101

C8H14N2 (±1.9 kJ/mol)

isomer	ΔH relative to the lowest isomer listed (kJ/mol)
Cc1cnc(C)n1C(C)C	0
Cc1nccn1C(C)(C)C	9
C[C@@]1(C#N)CCC[C@@H]1CN	32
Cc1cn[nH]c1C(C)(C)C	43
N#CCNC1CCCCC1	47
CCC[C@@H]1C[C@@H](C#N)CN1	55
N#C[C@@H]1CCCCCCN1	81
CCCN(C)c1cc[nH]c1	92
C=C[C@@]12CNC[C@@H]1CCN2	125
C1C[C@@H]2[C@@H](N1)N[C@@H]1CC[C@H]21	173
C1C[C@@H]2NN[C@H]3CC[C@@]23C1	173
CC#C[C@@H]1CNC[C@H](N)C1	183

C6H10F2N2O3 (±1 kJ/mol)

isomer	ΔH relative to the lowest isomer listed (kJ/mol)
O=C(O)[C@@H]1NCN[C@H](C(F)F)[C@H]1O	0
O=C(O)[C@@H]1NCN[C@H](C(F)F)[C@@H]1O	1
O=C(O)[C@@H]1NCN[C@@H](C(F)F)[C@@H]1O	9
O=C(O)[C@@H]1NCN[C@@H](C(F)F)[C@H]1O	13

C11H11NO3 (±1 kJ/mol)

isomer	ΔH relative to the lowest isomer listed (kJ/mol)
O=C1NC(=O)[C@@H](c2ccccc2)[C@@H]1CO	0
O=C1NC(=O)[C@@H](c2ccccc2)[C@H]1CO	7

C18H20 (±1.2 kJ/mol)

isomer	ΔH relative to the lowest isomer listed (kJ/mol)
c1ccc(C[C@@H]2CC[C@H](c3ccccc3)C2)cc1	0
c1ccc(C[C@@H]2CC[C@@H](c3ccccc3)C2)cc1	0

C10H14FN5O5S2 (±1.4 kJ/mol)

isomer	ΔH relative to the lowest isomer listed (kJ/mol)
CC(=O)[C@@]1(NC(=O)c2nnn[nH]2)CO[C@H](S)[C@@](F)(S(C)(=O)=O)C1	0
CC(=O)[C@@]1(NC(=O)c2nnn[nH]2)CO[C@@H](S)[C@@](F)(S(C)(=O)=O)C1	7
CC(=O)[C@@]1(NC(=O)c2nnn[nH]2)CO[C@@H](S)[C@](F)(S(C)(=O)=O)C1	16
CC(=O)[C@@]1(NC(=O)c2nnn[nH]2)CO[C@H](S)[C@](F)(S(C)(=O)=O)C1	20

C14H22O3Si (±3 kJ/mol)

isomer	ΔH relative to the lowest isomer listed (kJ/mol)
COc1ccc(C[C@@H](OC(C)=O)[Si](C)(C)C)cc1	0
COc1ccc([C@@H](O)CC(=O)C[Si](C)(C)C)cc1	14

C18H27NO4S (±1.4 kJ/mol)

isomer	ΔH relative to the lowest isomer listed (kJ/mol)
COC(=O)Nc1ccc([C@@H](C)[C@@H](CO)C[C@@H]2OCCC[C@H]2S)cc1	0
COC(=O)Nc1ccc([C@@H](C)[C@@H](CO)C[C@@H]2OCCC[C@@H]2S)cc1	1
COC(=O)Nc1ccc([C@@H](C)[C@H](CO)C[C@@H]2OCCC[C@@H]2S)cc1	9
COC(=O)Nc1ccc([C@@H](C)[C@@H](CO)C[C@H]2OCCC[C@H]2S)cc1	9